**Computed bond dissociation enthalpies (isolated molecules, 298.15 K, some bonds left out, from a machine-learned potential, ±0.5 kcal/mol)**

O=C(OCOc1nnn[nH]1)c1cncc(NC(=O)C2CCCC2)c1

bond	radicals formed	bond dissociation enthalpy (kcal/mol)
C-O	O=[C]c1cncc(NC(=O)C2CCCC2)c1 + [O]COc1nnn[nH]1	97.0
C-O	[O]C(=O)c1cncc(NC(=O)C2CCCC2)c1 + [CH2]Oc1nnn[nH]1	91.6
C-O	[CH2]OC(=O)c1cncc(NC(=O)C2CCCC2)c1 + [O]c1nnn[nH]1	71.1
C-O	[O]COC(=O)c1cncc(NC(=O)C2CCCC2)c1 + [c]1nnn[nH]1	109.0
C-C	O=[C]OCOc1nnn[nH]1 + O=C(Nc1c[c]cnc1)C1CCCC1	107.9
C-N	O=C(OCOc1nnn[nH]1)c1c[c]cnc1 + [NH]C(=O)C1CCCC1	110.6
C-N	[NH]c1cncc(C(=O)OCOc2nnn[nH]2)c1 + O=[C]C1CCCC1	84.7
C-C	O=[C]Nc1cncc(C(=O)OCOc2nnn[nH]2)c1 + [CH]1CCCC1	85.8
C-H	O=C(O[CH]Oc1nnn[nH]1)c1cncc(NC(=O)C2CCCC2)c1 + [H]	103.0
N-H	O=C(OCOC1=NN=N[N]1)c1cncc(NC(=O)C2CCCC2)c1 + [H]	102.7
C-H	O=C(OCOc1nnn[nH]1)c1[c]ncc(NC(=O)C2CCCC2)c1 + [H]	110.0
C-H	O=C(OCOc1nnn[nH]1)c1cn[c]c(NC(=O)C2CCCC2)c1 + [H]	106.3
N-H	O=C(OCOc1nnn[nH]1)c1cncc([N]C(=O)C2CCCC2)c1 + [H]	96.5
C-H	O=C(Nc1cncc(C(=O)OCOc2nnn[nH]2)c1)[C]1CCCC1 + [H]	88.5
C-H	O=C(OCOc1nnn[nH]1)c1cncc(NC(=O)C2[CH]CCC2)c1 + [H]	96.8
C-H	O=C(OCOc1nnn[nH]1)c1cncc(NC(=O)C2C[CH]CC2)c1 + [H]	97.7
C-H	O=C(OCOc1nnn[nH]1)c1[c]c(NC(=O)C2CCCC2)cnc1 + [H]	114.1

NC(=O)C1CCC(Br)C1

bond	radicals formed	bond dissociation enthalpy (kcal/mol)
C-N	[NH2] + O=[C]C1CCC(Br)C1	99.5
C-C	N[C]=O + BrC1C[CH]CC1	84.9
C-Br	NC(=O)C1C[CH]CC1 + [Br]	70.6
N-H	[NH]C(=O)C1CCC(Br)C1 + [H]	112.6
C-H	NC(=O)[C]1CCC(Br)C1 + [H]	91.1
C-H	NC(=O)C1[CH]CC(Br)C1 + [H]	97.7
C-H	NC(=O)C1C[CH]C(Br)C1 + [H]	94.0
C-H	NC(=O)C1CC[C](Br)C1 + [H]	97.6
C-H	NC(=O)C1[CH]C(Br)CC1 + [H]	93.7

CSc1cc(C=O)c([N+](=O)[O-])o1

bond	radicals formed	bond dissociation enthalpy (kcal/mol)
C-S	[CH3] + O=Cc1cc([S])oc1[N+](=O)[O-]	64.4
C-S	C[S] + O=Cc1c[c]oc1[N+](=O)[O-]	95.1
C-C	CSc1c[c]c([N+](=O)[O-])o1 + [CH]=O	105.2
C-H	[CH2]Sc1cc(C=O)c([N+](=O)[O-])o1 + [H]	96.0
C-H	CSc1[c]c(C=O)c([N+](=O)[O-])o1 + [H]	122.3
C-H	CSc1cc([C]=O)c([N+](=O)[O-])o1 + [H]	93.9

C=CS(=O)(=O)CCCO

bond	radicals formed	bond dissociation enthalpy (kcal/mol)
C-S	[CH]=C + O=[S](=O)CCCO	79.7
C-S	C=C[S](=O)=O + [CH2]CCO	74.2
C-C	[CH2]S(=O)(=O)C=C + [CH2]CO	94.7
C-C	[CH2]CS(=O)(=O)C=C + [CH2]O	87.9
C-O	[CH2]CCS(=O)(=O)C=C + [OH]	96.3
C-H	[CH]=CS(=O)(=O)CCCO + [H]	111.1
C-H	C=[C]S(=O)(=O)CCCO + [H]	111.5
C-H	C=CS(=O)(=O)[CH]CCO + [H]	99.7
C-H	C=CS(=O)(=O)C[CH]CO + [H]	97.5
C-H	C=CS(=O)(=O)CC[CH]O + [H]	94.3
O-H	C=CS(=O)(=O)CCC[O] + [H]	106.8

CCc1cc(F)cc(S)c1

bond	radicals formed	bond dissociation enthalpy (kcal/mol)
C-C	[CH3] + [CH2]c1cc(F)cc(S)c1	77.9
C-C	[CH2]C + Fc1c[c]cc(S)c1	102.8
C-F	CCc1c[c]cc(S)c1 + [F]	126.2
C-S	CCc1c[c]cc(F)c1 + [SH]	87.7
C-H	[CH2]Cc1cc(F)cc(S)c1 + [H]	101.9
C-H	C[CH]c1cc(F)cc(S)c1 + [H]	87.6
C-H	CCc1[c]c(F)cc(S)c1 + [H]	115.7
C-H	CCc1cc(F)[c]c(S)c1 + [H]	115.6
S-H	CCc1cc(F)cc([S])c1 + [H]	80.9
C-H	CCc1[c]c(S)cc(F)c1 + [H]	113.7

NCc1cc(Cl)[nH]n1

bond	radicals formed	bond dissociation enthalpy (kcal/mol)
C-N	[NH2] + [CH2]c1cc(Cl)[nH]n1	75.5
C-C	[CH2]N + Clc1c[c]n[nH]1	101.3
C-Cl	NCc1c[c][nH]n1 + [Cl]	100.2
N-H	[NH]Cc1cc(Cl)[nH]n1 + [H]	100.2
C-H	N[CH]c1cc(Cl)[nH]n1 + [H]	81.0
C-H	NCc1[c]c(Cl)[nH]n1 + [H]	121.6
N-H	NCC1=N[N]C(Cl)=C1 + [H]	101.4

CC(C)(C)N1C=CNC=C1

bond	radicals formed	bond dissociation enthalpy (kcal/mol)
C-C	[CH3] + C[C](C)N1C=CNC=C1	79.5
C-N	C[C](C)C + C1=CNC=C[N]1	44.0
C-H	[CH2]C(C)(C)N1C=CNC=C1 + [H]	101.3
C-H	CC(C)(C)N1[C]=CNC=C1 + [H]	97.3
C-H	CC(C)(C)N1C=[C]NC=C1 + [H]	98.4
N-H	CC(C)(C)N1C=C[N]C=C1 + [H]	61.3

FC(F)C12CCCCC1C(F)(C(F)(F)F)NC2

bond	radicals formed	bond dissociation enthalpy (kcal/mol)
C-F	[F] + F[CH]C12CCCCC1C(F)(C(F)(F)F)NC2	120.0
C-C	F[CH]F + FC(F)(F)C1(F)NC[C]2CCCCC21	89.8
C-F	FC(F)C12CCCCC1[C](C(F)(F)F)NC2 + [F]	108.6
C-C	F[C]1NCC2(C(F)F)CCCCC12 + F[C](F)F	95.3
C-F	F[C](F)C1(F)NCC2(C(F)F)CCCCC12 + [F]	126.4
C-H	F[C](F)C12CCCCC1C(F)(C(F)(F)F)NC2 + [H]	100.9
C-H	FC(F)C12[CH]CCCC1C(F)(C(F)(F)F)NC2 + [H]	98.2
C-H	FC(F)C12C[CH]CCC1C(F)(C(F)(F)F)NC2 + [H]	98.4
C-H	FC(F)C12CC[CH]CC1C(F)(C(F)(F)F)NC2 + [H]	99.5
C-H	FC(F)C12CCC[CH]C1C(F)(C(F)(F)F)NC2 + [H]	98.1
C-H	FC(F)C12CCCC[C]1C(F)(C(F)(F)F)NC2 + [H]	94.4
N-H	FC(F)C12CCCCC1C(F)(C(F)(F)F)[N]C2 + [H]	101.4
C-H	FC(F)C12[CH]NC(F)(C(F)(F)F)C1CCCC2 + [H]	93.2